Conformers (calculated, isolated molecules, atoms numbered as in the SMILES, hydrogens last, from a machine-learned potential, ±0.1 kcal/mol):

**CC(=O)NCOCC(N)=O**

conformer  shape                                                                                                                    energy above the lowest (kcal/mol)
1          C1-C2-N4-C5 -174°; C2-N4-C5-O6 73°; N4-C5-O6-C7 -171°; C5-O6-C7-C8 80°; O6-C7-C8-N9 9°; hydrogen bond N9-H···O3 2.02 Å   0.00
2          C1-C2-N4-C5 175°; C2-N4-C5-O6 -76°; N4-C5-O6-C7 -56°; C5-O6-C7-C8 92°; O6-C7-C8-N9 23°                                   1.12
3          C1-C2-N4-C5 -180°; C2-N4-C5-O6 76°; N4-C5-O6-C7 57°; C5-O6-C7-C8 -93°; O6-C7-C8-N9 -21°                                  1.33
4          C1-C2-N4-C5 175°; C2-N4-C5-O6 -100°; N4-C5-O6-C7 68°; C5-O6-C7-C8 175°; O6-C7-C8-N9 -5°                                  2.02
5          C1-C2-N4-C5 177°; C2-N4-C5-O6 102°; N4-C5-O6-C7 -70°; C5-O6-C7-C8 -77°; O6-C7-C8-N9 91°; hydrogen bond N9-H···O3 1.96 Å  2.23

**CC(=O)NCOC[C@@H]1CO1**

conformer  shape                                                                                                                     energy above the lowest (kcal/mol)
1          C1-C2-N4-C5 -167°; C2-N4-C5-O6 98°; N4-C5-O6-C7 -64°; C5-O6-C7-C8 112°; O6-C7-C8-C9 23°                                   0.00
2          C1-C2-N4-C5 -175°; C2-N4-C5-O6 90°; N4-C5-O6-C7 79°; C5-O6-C7-C8 -78°; O6-C7-C8-C9 155°; hydrogen bond N4-H···O10 2.08 Å  0.37
3          C1-C2-N4-C5 -180°; C2-N4-C5-O6 99°; N4-C5-O6-C7 -73°; C5-O6-C7-C8 -174°; O6-C7-C8-C9 152°                                 1.60
4          C1-C2-N4-C5 178°; C2-N4-C5-O6 -99°; N4-C5-O6-C7 66°; C5-O6-C7-C8 68°; O6-C7-C8-C9 143°                                    1.83
5          C1-C2-N4-C5 16°; C2-N4-C5-O6 73°; N4-C5-O6-C7 -173°; C5-O6-C7-C8 -70°; O6-C7-C8-C9 152°                                   3.43